## Calculated reaction enthalpies from bond strengths (gas phase, 298.15 K, bond dissociation enthalpies in kcal/mol, ±0.5 kcal/mol)

C=CC1CC(=O)N(C=O)C1 + chloromethane, CCl → C=CC1CC(=O)N(C)C1 + O=CCl: ΔH 7.1 kcal/mol
  broken: N-C in C=CC1CC(=O)N(C=O)C1 100.2, C-Cl in chloromethane, CCl 83.6
  formed: N-C in C=CC1CC(=O)N(C)C1 93.8, C-Cl in O=CCl 82.9